## Isomers of C7H11NO4 (computed, isolated molecules, 298.15 K, ±0.5 kcal/mol)

isomer	relative enthalpy (kcal/mol)
COC(=O)CN(C)C(=O)CC=O	0.0
COC(=O)CC(=O)N(C)CC=O	0.5